Calculated heats of reaction (gas phase, 298.15 K, machine-learned potential, ±0.03 eV)

reaction: type, reaction enthalpy (eV), Gibbs energy of reaction (eV)
CSC1CC(C#N)OC1=O + water (O) = CSC1CC(C(N)=O)OC1=O: addition of water to the C≡N bond, -1.071, -0.580
CSC1CC(C#N)OC1=O + methane (C) = hydrogen cyanide (C#N) + CSC1CC(C)OC1=O: exchange of groups with methane, 0.016, 0.004
O=C(O)CC1CN1 + methane (C) = CCC1CN1 + formic acid (O=CO): exchange of groups with methane, 0.421, 0.305
O=C(O)CC1CN1 + chlorine (ClCl) = O=C(O)CC1NC1Cl + hydrogen chloride (Cl): chlorination of a saturated carbon, -1.269, -1.296
C=CC1CCC(C(N)=O)CC1 + hydrogen bromide (Br) = CC(Br)C1CCC(C(N)=O)CC1: addition of hydrogen bromide to the C=C bond, -0.841, -0.353
C=CC1CCC(C(N)=O)CC1 + water (O) = CC(O)C1CCC(C(N)=O)CC1: addition of water to the C=C bond, -0.496, -0.012
C=CC(NC(C)=O)OC#N + water (O) = CC(=O)NC(OC#N)C(C)O: addition of water to the C=C bond, -0.684, -0.165
CC(C)(CCCO)c1ccc(N)nc1 + chlorine (ClCl) = CC(C)(CCCO)c1cnc(N)cc1Cl + hydrogen chloride (Cl): chlorination of the aromatic ring, -1.141, -1.103
CC(C)(CCCO)c1ccc(N)nc1 + chlorine (ClCl) = CC(C)(CC(Cl)CO)c1ccc(N)nc1 + hydrogen chloride (Cl): chlorination of a saturated carbon, -1.320, -1.265
COC1C=C(F)C1 + chlorine (ClCl) = FC1=CC(OCCl)C1 + hydrogen chloride (Cl): chlorination of a saturated carbon, -1.390, -1.367
COC1C=C(F)C1 + water (O) = COC1CC(O)(F)C1: addition of water to the C=C bond, -1.055, -0.556
C=CCC#N + 1,3-butadiene (C=CC=C) = N#CCC1CC=CCC1: Diels-Alder reaction with 1,3-butadiene, -1.782, -1.151
C=CCC#N + water (O) = N#CCCCO: addition of water to the C=C bond, -0.442, 0.027
CC(=O)c1cccnc1N + nitric acid (O[N+](=O)[O-]) = CC(=O)c1ccc([N+](=O)[O-])nc1N + water (O): nitration of the aromatic ring with nitric acid, -1.239, -1.177
CC(=O)c1cccnc1N + methylamine (CN) = CN=C(C)c1cccnc1N + water (O): imine formation with methylamine, 0.030, 0.087